# Conformers of O=C(Cc1ccccc1S(=O)(=O)c1cnno1)c1ccccc1, calculated (isolated molecules, atoms numbered as in the SMILES, hydrogens last, machine-learned potential, ±0.004 eV)

conformer  shape                                                                                             energy above the lowest (eV)
1          O1-C2-C3-C4 -7°; C2-C3-C4-C5 110°; C8-C9-S10-O11 162°; C9-S10-C13-C14 -125°; O1-C2-C18-C19 -1°    0.000
2          O1-C2-C3-C4 4°; C2-C3-C4-C5 84°; C8-C9-S10-O11 132°; C9-S10-C13-C14 81°; O1-C2-C18-C19 178°       0.026
3          O1-C2-C3-C4 -105°; C2-C3-C4-C5 38°; C8-C9-S10-O11 1°; C9-S10-C13-C14 123°; O1-C2-C18-C19 4°       0.049
4          O1-C2-C3-C4 -16°; C2-C3-C4-C5 96°; C8-C9-S10-O11 -13°; C9-S10-C13-C14 -113°; O1-C2-C18-C19 -170°  0.054